Computed geometry and vibrations (gas phase, Å, at the energy minimum)

N#CC/C=C\C=C\C(=O)O, C7H7NO2:

Vibrational wavenumbers, cm⁻¹: 22, 44, 93, 120, 169, 198, 242, 344, 352, 403, 453, 544, 605, 625, 653, 721, 785, 889, 926, 944, 965, 985, 1009, 1023, 1132, 1174, 1233, 1261, 1290, 1314, 1340, 1388, 1449, 1472, 1661, 1703, 1798, 2300, 3060, 3130, 3164, 3183, 3188, 3203, 3775
Zero-point energy: 336.9 kJ/mol
Entropy at 298.15 K (vibrations below 60 cm^-1 counted as 60): 421.1 J/(mol K)
Rotational constants (GHz): 3.506, 0.458, 0.425

17
N#CC/C=C\C=C\C(=O)O
N -2.94 -1.88 -2.87
C -2.34 -0.98 -2.45
C -1.60 0.16 -1.90
C -1.93 0.36 -0.45
C -1.05 0.36 0.57
C 0.38 0.15 0.45
C 1.21 0.15 1.51
C 2.65 -0.09 1.31
O 3.19 -0.28 0.25
O 3.31 -0.08 2.49
H -1.88 1.04 -2.47
H -0.54 -0.01 -2.06
H -2.97 0.52 -0.22
H -1.43 0.53 1.57
H 0.83 -0.03 -0.52
H 0.86 0.31 2.52
H 4.24 -0.25 2.27

CNC(C)=O, C3H7NO:

Vibrational wavenumbers, cm⁻¹: 23, 60, 154, 272, 388, 428, 618, 642, 880, 1000, 1060, 1118, 1160, 1194, 1292, 1405, 1454, 1479, 1493, 1496, 1521, 1568, 1751, 3048, 3056, 3122, 3135, 3156, 3157, 3677
Zero-point energy: 268.0 kJ/mol
Entropy at 298.15 K (vibrations below 60 cm^-1 counted as 60): 337.3 J/(mol K)
Rotational constants (GHz): 10.138, 3.908, 2.924

12
CNC(C)=O
C -1.25 -0.26 -1.40
N -0.65 0.02 -0.11
C 0.68 -0.12 0.09
C 1.19 0.29 1.45
O 1.43 -0.54 -0.78
H -2.32 -0.41 -1.27
H -0.81 -1.16 -1.81
H -1.09 0.55 -2.11
H -1.21 0.43 0.62
H 1.73 1.23 1.35
H 1.89 -0.46 1.80
H 0.40 0.42 2.18

O=[N+]([O-])c1ccc([C@@H](CO)CCO)cc1, C10H13NO4:

Vibrational wavenumbers, cm⁻¹: 25, 36, 57, 64, 93, 134, 157, 169, 194, 258, 279, 300, 306, 344, 365, 418, 454, 482, 496, 533, 574, 619, 642, 711, 762, 773, 850, 856, 870, 875, 930, 974, 987, 999, 1034, 1054, 1076, 1084, 1101, 1121, 1132, 1136, 1191, 1198, 1204, 1232, 1257, 1292, 1315, 1330, 1345, 1381, 1386, 1391, 1398, 1425, 1455, 1459, 1480, 1514, 1529, 1534, 1584, 1647, 1654, 3000, 3011, 3033, 3054, 3078, 3088, 3104, 3183, 3194, 3233, 3234, 3824, 3859
Zero-point energy: 594.7 kJ/mol
Entropy at 298.15 K (vibrations below 60 cm^-1 counted as 60): 510.5 J/(mol K)
Rotational constants (GHz): 0.988, 0.320, 0.285

28
O=[N+]([O-])c1ccc([C@@H](CO)CCO)cc1
O -3.11 2.25 3.08
N -2.70 1.09 3.09
O -2.95 0.28 3.97
C -1.86 0.65 1.98
C -1.39 -0.65 1.97
C -0.59 -1.06 0.91
C -0.26 -0.18 -0.13
C 0.61 -0.64 -1.28
C -0.15 -0.56 -2.60
O -1.31 -1.37 -2.62
C 1.91 0.16 -1.36
C 2.75 0.07 -0.11
O 3.04 -1.30 0.11
C -0.77 1.12 -0.09
C -1.57 1.55 0.96
H -1.64 -1.32 2.77
H -0.20 -2.07 0.88
H 0.86 -1.69 -1.11
H -0.40 0.48 -2.83
H 0.49 -0.93 -3.40
H -1.91 -1.05 -1.95
H 1.69 1.22 -1.56
H 2.49 -0.21 -2.21
H 2.20 0.48 0.74
H 3.66 0.65 -0.24
H 3.59 -1.37 0.89
H -0.53 1.82 -0.88
H -1.96 2.55 1.01

C=C(/C=C/c1cccs1)C(=O)OC, C10H10O2S:

Vibrational wavenumbers, cm⁻¹: 22, 32, 76, 84, 136, 155, 161, 172, 248, 290, 325, 372, 424, 432, 507, 544, 583, 619, 655, 688, 708, 719, 770, 824, 835, 855, 874, 878, 916, 948, 992, 995, 1033, 1063, 1099, 1186, 1196, 1222, 1240, 1246, 1303, 1344, 1378, 1400, 1438, 1474, 1482, 1496, 1509, 1560, 1633, 1675, 1777, 3066, 3134, 3148, 3162, 3180, 3210, 3212, 3227, 3254, 3270
Zero-point energy: 463.3 kJ/mol
Entropy at 298.15 K (vibrations below 60 cm^-1 counted as 60): 475.6 J/(mol K)
Rotational constants (GHz): 2.068, 0.289, 0.255

23
C=C(/C=C/c1cccs1)C(=O)OC
C 2.53 -0.96 -1.28
C 1.41 -0.28 -0.95
C 0.54 -0.78 0.11
C -0.59 -0.23 0.58
C -1.40 -0.79 1.64
C -2.54 -0.24 2.17
C -3.11 -1.02 3.21
C -2.39 -2.16 3.46
S -1.02 -2.28 2.44
C 1.07 0.98 -1.68
O -0.00 1.53 -1.66
O 2.11 1.44 -2.41
C 1.81 2.61 -3.17
H 2.77 -1.88 -0.77
H 3.19 -0.60 -2.05
H 0.88 -1.71 0.55
H -0.96 0.70 0.15
H -2.95 0.69 1.81
H -4.01 -0.76 3.75
H -2.58 -2.93 4.19
H 2.73 2.86 -3.69
H 1.01 2.40 -3.88
H 1.50 3.42 -2.52

CN(/C=C\CF)COC(F)(F)F, C6H9F4NO:

Vibrational wavenumbers, cm⁻¹: 7, 44, 58, 104, 108, 159, 163, 182, 234, 276, 383, 418, 440, 447, 471, 580, 617, 628, 675, 695, 752, 859, 902, 960, 975, 989, 1000, 1062, 1105, 1134, 1155, 1184, 1241, 1266, 1272, 1292, 1311, 1354, 1402, 1430, 1451, 1465, 1489, 1494, 1532, 1538, 1542, 1704, 3031, 3088, 3090, 3104, 3138, 3142, 3169, 3172, 3198
Zero-point energy: 416.8 kJ/mol
Entropy at 298.15 K (vibrations below 60 cm^-1 counted as 60): 466.0 J/(mol K)
Rotational constants (GHz): 1.200, 0.641, 0.483

21
CN(/C=C\CF)COC(F)(F)F
C 0.48 -0.32 -2.34
N 0.69 0.15 -0.98
C 1.72 -0.43 -0.26
C 1.91 -0.58 1.07
C 0.97 -0.24 2.17
F 1.00 1.14 2.46
C -0.41 0.76 -0.36
O -1.41 -0.26 -0.01
C -2.62 0.21 0.26
F -3.40 -0.80 0.62
F -2.61 1.11 1.26
F -3.19 0.82 -0.79
H -0.04 0.45 -2.90
H -0.11 -1.24 -2.37
H 1.44 -0.51 -2.80
H 2.51 -0.78 -0.91
H 2.87 -0.98 1.35
H -0.06 -0.49 1.94
H 1.27 -0.75 3.09
H -0.89 1.45 -1.05
H -0.11 1.27 0.55

O=[N+]([O-])[C@@H]1CCC=C1CO, C6H9NO3:

Vibrational wavenumbers, cm⁻¹: 34, 86, 100, 151, 234, 249, 290, 341, 425, 442, 540, 639, 648, 738, 786, 828, 864, 898, 929, 956, 972, 1005, 1050, 1070, 1081, 1174, 1189, 1212, 1257, 1281, 1308, 1333, 1337, 1356, 1382, 1412, 1432, 1486, 1503, 1512, 1608, 1705, 3027, 3048, 3077, 3083, 3096, 3130, 3137, 3195, 3809
Zero-point energy: 403.4 kJ/mol
Entropy at 298.15 K (vibrations below 60 cm^-1 counted as 60): 400.7 J/(mol K)
Rotational constants (GHz): 1.582, 1.515, 0.946

19
O=[N+]([O-])[C@@H]1CCC=C1CO
O 0.78 -1.90 -0.81
N 1.51 -0.97 -0.51
O 2.73 -0.98 -0.59
C 0.89 0.28 0.08
C 0.78 0.09 1.60
C -0.67 -0.36 1.85
C -1.38 0.09 0.60
C -0.54 0.44 -0.37
C -0.87 0.89 -1.75
O -0.15 0.17 -2.74
H 1.57 1.07 -0.22
H 0.95 1.06 2.06
H 1.53 -0.59 1.98
H -0.75 -1.44 1.95
H -1.09 0.09 2.75
H -2.45 0.08 0.50
H -1.95 0.82 -1.91
H -0.59 1.94 -1.90
H -0.28 -0.77 -2.57